Electron affinities of radicals (computed, gas phase, 298.15 K, ±0.02 eV):

radical	anion	electron affinity (eV)
[NH]Cc1c[nH]c(-c2ccccc2)n1	[NH-]Cc1c[nH]c(-c2ccccc2)n1	0.918
[NH]CC1CCCC(C2CC2)N1	[NH-]CC1CCCC(C2CC2)N1	0.965
NCC1CCCC(C2CC2)[N]1	NCC1CCCC(C2CC2)[N-]1	1.277
C[Si](C)(C)C(Br)C[CH]C(=O)O	C[Si](C)(C)C(Br)C[CH-]C(=O)O	2.193
CC([O])c1cccs1	CC([O-])c1cccs1	2.341
[CH2]C(=O)Oc1cnc(S)cn1	[CH2-]C(=O)Oc1cnc(S)cn1	2.550
NCC1=C[N]C(c2ccccc2)=N1	NCc1c[n-]c(-c2ccccc2)n1	2.684
CC(=O)Oc1cnc([S])cn1	CC(=O)Oc1cnc([S-])cn1	3.030
C[Si](C)(C)C(Br)CCC([O])=O	C[Si](C)(C)C(Br)CCC(=O)[O-]	3.693
COP([O])(=O)OCC1CC1	COP(=O)([O-])OCC1CC1	4.259